**Reaction enthalpies from bond strengths (computed, gas phase, 298.15 K, bond dissociation enthalpies in kJ/mol, from a machine-learned potential, ±2 kJ/mol)**

O=C(Cl)CF + hydrogen peroxide (OO) -> O=C(O)Cl + OCF: ΔH -303 kJ/mol
  broken: C-C in O=C(Cl)CF 351, O-O in hydrogen peroxide (OO) 210
  formed: C-O in O=C(O)Cl 432, C-O in OCF 432

C#Cc1nc(C2CC2)c[nH]1 + hydrogen chloride (Cl) -> Clc1nc(C2CC2)c[nH]1 + acetylene (C#C): ΔH 61 kJ/mol
  broken: C-C in C#Cc1nc(C2CC2)c[nH]1 591, Cl-H in hydrogen chloride (Cl) 431
  formed: C-Cl in Clc1nc(C2CC2)c[nH]1 404, C-H in acetylene (C#C) 557